Bonds broken and formed (computed, isolated molecules, 298.15 K, bond dissociation enthalpies in kJ/mol, ±2 kJ/mol):

CSC1CCC(S)CC1 + methane, C → CSC1CCC(SC)CC1 + hydrogen, [H][H]: ΔH 60 kJ/mol
  broken: S-H in CSC1CCC(S)CC1 366, C-H in methane, C 438
  formed: S-C in CSC1CCC(SC)CC1 309, H-H in hydrogen, [H][H] 435

FC1CCC(S)CC1 + chlorine, ClCl → hydrogen chloride, Cl + FC1CCC(S)(Cl)CC1: ΔH -128 kJ/mol
  broken: H-C in FC1CCC(S)CC1 391, Cl-Cl in chlorine, ClCl 242
  formed: H-Cl in hydrogen chloride, Cl 431, C-Cl in FC1CCC(S)(Cl)CC1 330

NC1CCC(C=O)CC1 + hydrogen sulfide, S → NS + formylcyclohexane, O=CC1CCCCC1: ΔH 49 kJ/mol
  broken: N-C in NC1CCC(C=O)CC1 363, S-H in hydrogen sulfide, S 380
  formed: N-S in NS 279, C-H in formylcyclohexane, O=CC1CCCCC1 415